Proton affinities of COC1CCC(C=O)C1, computed (isolated molecules, 298.15 K, ±0.5 kcal/mol)

| ion formed | atom | proton affinity (kcal/mol) |
| --- | --- | --- |
| C[OH+]C1CCC(C=O)C1 | O | 213.0 |